Isomers (computed, isolated molecules, 298.15 K)

**C9H11FO2 (±0.02 eV)**

| isomer | ΔH relative to the lowest isomer listed (eV) |
| --- | --- |
| CO[C@@H](O)Cc1ccc(F)cc1 | 0.266 |
| CO[C@@](C)(O)c1ccc(F)cc1 | 0.165 |
| OC[C@@H](O)Cc1ccc(F)cc1 | 0.126 |
| C[C@@H](O)[C@H](O)c1ccc(F)cc1 | 0.000 |

**C10H11F (±0.009 eV)**

| isomer | ΔH relative to the lowest isomer listed (eV) |
| --- | --- |
| C/C(=C/c1ccccc1)CF | 0.012 |
| C/C(=C\c1ccccc1)CF | 0.000 |

**C7H12NOP (±0.02 eV)**

| isomer | ΔH relative to the lowest isomer listed (eV) |
| --- | --- |
| C#CCN(C=O)CP(C)C | 1.691 |
| C#CCC(=O)NCP(C)C | 1.167 |
| COc1ccc(P(C)C)[nH]1 | 0.522 |
| C[P@@](CCO)c1ccc[nH]1 | 0.232 |
| CP(C)c1ccc(CO)[nH]1 | 0.116 |
| CP(C)CC(=O)CCC#N | 0.000 |

**C11H17N (±0.02 eV)**

| isomer | ΔH relative to the lowest isomer listed (eV) |
| --- | --- |
| CCn1cccc1CC1CCC1 | 1.345 |
| C[C@@]12CCCCC[C@@H]1[C@H](C#N)C2 | 0.898 |
| CCc1cccnc1C(C)(C)C | 0.286 |
| CNc1ccc(C(C)(C)C)cc1 | 0.265 |
| CC(C)c1cccnc1C(C)C | 0.130 |
| CCc1ccnc(C(C)(C)C)c1 | 0.000 |

**C13H17N3O2 (±0.03 eV)**

| isomer | ΔH relative to the lowest isomer listed (eV) |
| --- | --- |
| CCc1ccncc1[C@@H](O)c1nocc1N(C)C | 2.277 |
| O=C(Cc1cnncn1)[C@@H]1CCC[C@H]2COC[C@H]21 | 1.588 |
| O=C(O[C@@H]1CN[C@H]2CCCC[C@@H]21)c1cccnn1 | 1.023 |
| O=C(O[C@@H]1NCC[C@H]2CCC[C@@H]21)c1cccnn1 | 0.890 |
| O=C(C[C@@H]1CCN[C@@H]2CCO[C@H]12)c1cncnc1 | 0.735 |
| O=C(Nc1ccccn1)N[C@@]12CCCCC[C@@H]1O2 | 0.000 |

**C8H8BFO2 (±0.01 eV)**

| isomer | ΔH relative to the lowest isomer listed (eV) |
| --- | --- |
| OB(O)c1cccc(/C=C/F)c1 | 0.035 |
| OB(O)c1cccc(/C=C\F)c1 | 0.000 |

**C12H20O4 (±0.011 eV)**

| isomer | ΔH relative to the lowest isomer listed (eV) |
| --- | --- |
| COC(=O)[C@@H]1[C@@H](C)CO[C@H]2CCCC[C@@]21O | 0.292 |
| COC(=O)[C@@H]1[C@@H](C)CO[C@H]2CCCC[C@]21O | 0.162 |
| COC(=O)[C@@H]1[C@@H](C)CO[C@@H]2CCCC[C@]12O | 0.015 |
| COC(=O)[C@@H]1[C@@H](C)CO[C@@H]2CCCC[C@@]12O | 0.000 |

**C14H18N4O3 (±0.04 eV)**

| isomer | ΔH relative to the lowest isomer listed (eV) |
| --- | --- |
| COC(=O)c1ccnc([C@@H](N)NCc2cc[nH]c2)c1OC | 2.109 |
| C[C@@H]1CC[C@@]2(C(=O)Nc3ncncn3)CCOC[C@@]12C=O | 1.158 |
| NC(=O)c1ncnc(OC(=O)[C@@H]2CCC[C@@H]3CCC[C@H]32)n1 | 0.000 |